**Deprotonation enthalpies of C#Cc1cccc(C=CC(C)=O)c1, computed (gas phase, 298.15 K, ±0.6 kcal/mol)**

| ion formed | atom | deprotonation enthalpy (kcal/mol) |
| --- | --- | --- |
| C#Cc1cccc(C=CC([CH2-])=O)c1 | C | 357.9 |
| [C-]#Cc1cccc(C=CC(C)=O)c1 | C | 364.6 |